## Computed heats of reaction (isolated molecules, 298.15 K, ±0.03 eV)

reaction: ΔH (eV); ΔG (eV)
- C#CCC(=O)c1cccc(C=O)c1 + chlorine (ClCl) = C#CCC(=O)c1cc(C=O)ccc1Cl + hydrogen chloride (Cl): -1.100; -1.074
- C#CCC(=O)c1cccc(C=O)c1 + water (O) = C#CCC(O)(O)c1cccc(C=O)c1: -0.259; 0.250
- C#CCC(=O)c1cccc(C=O)c1 + hydroxylamine (NO) = C#CCC(=O)c1cccc(C=NO)c1 + water (O): -0.557; -0.500
- C#CCC(=O)c1cccc(C=O)c1 + hydroxylamine (NO) = C#CCC(=NO)c1cccc(C=O)c1 + water (O): -0.455; -0.382
- C#CCC(=O)c1cccc(C=O)c1 + hydrogen ([H][H]) = C#CCC(=O)c1cccc(CO)c1: -0.621; -0.258
- C#CCC(=O)c1cccc(C=O)c1 + methane (C) = C#CCC=O + Cc1cccc(C=O)c1: 0.410; 0.256
- C#CCC(=O)c1cccc(C=O)c1 + hydrogen cyanide (C#N) = C#CCC(=O)c1cccc(C(O)C#N)c1: -0.362; 0.115
- C#CCC(=O)c1cccc(C=O)c1 + methanol (CO) = C#CCC(O)(OC)c1cccc(C=O)c1: -0.454; 0.118